Calculated positions (Å), a relaxed molecule. Atoms in no particular order

H1: at (-3.557, -3.566, -0.787)
H2: at (0.433, -2.026, -1.251)
H3: at (-0.930, -1.124, -1.915)
C4: at (-1.261, -3.840, -2.294)
H5: at (-3.305, -2.081, -1.706)
H6: at (1.064, 2.889, 0.176)
H7: at (-0.214, -4.119, -2.416)
H8: at (2.647, 4.943, 0.195)
O9: at (0.722, 0.440, -0.649)
C10: at (-0.617, -1.777, -1.098)
O11: at (-0.749, -1.066, 0.142)
C12: at (2.103, 3.708, 1.850)
H13: at (-0.915, 0.241, 2.209)
C14: at (1.490, 2.531, 1.118)
H15: at (-1.564, -3.274, -3.178)
C16: at (-2.950, -2.664, -0.853)
C17: at (3.120, 4.499, 1.071)
H18: at (-1.854, -4.753, -2.266)
H19: at (3.909, 3.840, 0.710)
O20: at (1.796, 3.999, 2.985)
C21: at (0.468, 1.797, 1.923)
C22: at (-1.480, -3.018, -1.031)
C23: at (-0.003, 0.049, 0.237)
H24: at (0.272, 2.209, 2.905)
H25: at (-1.151, -3.603, -0.167)
H26: at (-3.110, -2.076, 0.048)
C27: at (-0.198, 0.701, 1.545)
H28: at (2.293, 1.863, 0.798)
H29: at (3.542, 5.278, 1.697)

SMILES: CC(=O)C/C=C\C(=O)OCC(C)C